# Enthalpies of isomers of C14H20BN3O2 (computed, isolated molecules, 298.15 K, machine-learned potential, ±0.3 kcal/mol)

isomer: enthalpy above the lowest of these (kcal/mol)
OB(O/C=N/[C@H]1CC[C@H]2NCCC[C@H]21)c1ccccn1: 0.0
OB(O/C=N/[C@H]1CC[C@@H]2NCCC[C@H]12)c1ccccn1: 0.0
OB(O/C=N\[C@H]1CC[C@H]2NCCC[C@H]21)c1ccccn1: 0.2
OB(O/C=N/[C@H]1CC[C@H]2NCCC[C@@H]21)c1ccccn1: 1.2